**Reaction enthalpies from bond strengths, calculated (isolated molecules, 298.15 K, bond dissociation enthalpies in kcal/mol, ±0.5 kcal/mol)**

CCC1C2CC12 + hydrogen chloride, Cl -> CCC1(Cl)C2CC21 + hydrogen, [H][H]: ΔH 11.1 kcal/mol
  broken: C-H in CCC1C2CC12 99.2, Cl-H in hydrogen chloride, Cl 103.0
  formed: C-Cl in CCC1(Cl)C2CC21 87.0, H-H in hydrogen, [H][H] 104.1

CC(=O)CCCCF + hydrogen chloride, Cl -> FCCl + CCCC(C)=O: ΔH 9.1 kcal/mol
  broken: C-C in CC(=O)CCCCF 92.4, Cl-H in hydrogen chloride, Cl 103.0
  formed: C-Cl in FCCl 84.9, C-H in CCCC(C)=O 101.4

NCc1cc(N)ncn1 + methane, C -> ethylamine, CCN + Nc1ccncn1: ΔH 8.1 kcal/mol
  broken: C-C in NCc1cc(N)ncn1 93.2, C-H in methane, C 104.7
  formed: C-C in ethylamine, CCN 82.5, C-H in Nc1ccncn1 107.3

N#Cc1cc(S)no1 + hydrogen, [H][H] -> hydrogen sulfide, S + N#Cc1ccno1: ΔH -12.4 kcal/mol
  broken: S-C in N#Cc1cc(S)no1 92.5, H-H in hydrogen, [H][H] 104.1
  formed: S-H in hydrogen sulfide, S 90.9, C-H in N#Cc1ccno1 118.1